## Tautomeric equilibria (calculated, isolated molecules, 298.15 K, machine-learned potential, ±0.4 kcal/mol)

tautomer A: tautomer B | ΔH (A to B) (kcal/mol) | ΔG (A to B) (kcal/mol) | B at equilibrium (%)
CC(C)c1ncccn1: CC(C)=C1N=CC=CN1 | 22.7 | 21.7 | <1
CCc1ccnc(B(O)O)n1: CC=C1C=CN=C(B(O)O)N1 | 13.9 | 13.4 | <1
CCc1ccnc(B(O)O)n1: CC=C1C=CNC(B(O)O)=N1 | 14.9 | 14.4 | <1
CCc1ccnc(Br)n1: CC=C1C=CNC(Br)=N1 | 16.9 | 16.1 | <1